**Geometry (computed, isolated molecules, Å, at the energy minimum)**

C=C[C@H](Cl)O/C=C/N(C)C, C7H12ClNO

Rotational constants (GHz): 2.121, 0.476, 0.409

22
C=C[C@H](Cl)O/C=C/N(C)C
Cl 1.99 -2.67 0.58
O -0.35 -1.44 0.37
H -0.69 -4.70 -2.44
N -0.49 2.17 0.96
H 1.61 2.31 0.67
H 0.32 -3.21 -2.89
C -0.72 0.87 0.53
C 0.84 2.45 1.45
H -0.40 3.27 -0.86
H 1.07 1.80 2.29
C -0.17 -3.42 -0.86
H 0.94 -1.61 -1.22
C 0.12 -0.17 0.68
H -1.69 0.69 0.09
C -1.00 3.18 0.05
C 0.52 -2.19 -0.40
C -0.18 -3.79 -2.13
H 1.11 -0.13 1.10
H -2.02 2.93 -0.23
H -0.66 -3.99 -0.08
H 0.87 3.48 1.79
H -1.01 4.15 0.56

C=C([C@H](C(=O)c1noc(S(N)(=O)=O)n1)P(C)C)N(C)C, C10H17N4O4PS

Rotational constants (GHz): 0.552, 0.148, 0.131

37
C=C([C@H](C(=O)c1noc(S(N)(=O)=O)n1)P(C)C)N(C)C
C 0.05 -1.19 0.77
O 5.67 0.46 0.15
H -1.62 2.63 -3.10
H -3.76 0.77 0.39
C -2.97 -1.43 2.10
H -0.90 2.25 0.35
C 1.35 -0.46 0.91
C -3.87 -0.14 -0.20
H -2.24 -2.07 2.59
H 5.29 -2.15 0.34
H -1.69 0.91 -3.52
H -0.21 -1.88 -1.74
H 5.12 -2.26 2.02
O 2.77 1.10 1.20
N 5.47 -1.73 1.24
H -4.88 -0.53 -0.06
C 3.37 -0.09 1.15
H -1.26 0.46 0.90
O 5.42 0.29 2.63
C -0.35 -0.85 -2.05
S 5.14 -0.16 1.32
C -1.16 1.66 -2.94
C -0.83 0.05 -1.18
H -0.12 1.71 -3.30
P -2.67 -1.44 0.28
H -0.14 -0.61 -3.08
N -1.24 1.34 -1.53
H -2.92 -0.42 2.52
H -3.96 -1.84 2.29
C -1.12 -0.40 0.24
H -1.44 3.32 -0.94
H 0.24 2.73 -0.90
C -0.81 2.47 -0.71
N 2.57 -1.09 0.98
H -3.74 0.11 -1.25
O 0.01 -2.35 1.09
N 1.41 0.84 1.04

N#Cc1ncc[nH]1, C4H3N3

Rotational constants (GHz): 9.389, 2.065, 1.693

10
N#Cc1ncc[nH]1
N 0.75 -0.20 0.42
N -1.16 0.33 -0.59
H -0.84 -0.89 -2.31
H 1.53 -1.54 -1.06
C 0.73 -0.89 -0.76
N -0.91 2.04 2.50
C -0.45 -0.55 -1.36
C -0.71 1.37 1.58
H 1.47 -0.21 1.11
C -0.41 0.52 0.47

ClCCc1ccccc1, C8H9Cl

Rotational constants (GHz): 4.457, 0.582, 0.539

18
ClCCc1ccccc1
H 2.38 1.73 1.40
Cl -4.06 -0.66 0.54
H 0.22 0.71 2.03
C 2.44 0.80 -0.53
H 3.39 1.25 -0.81
C 1.87 1.08 0.71
H 0.06 -1.29 -1.74
H 2.22 -0.27 -2.38
C -0.01 -0.35 0.19
C 1.78 -0.05 -1.41
H -1.48 -1.91 0.08
C 0.57 -0.62 -1.05
C -1.35 -0.94 0.55
H -1.42 -1.08 1.63
H -2.45 0.14 -0.97
C -2.46 -0.00 0.11
C 0.66 0.50 1.06
H -2.38 0.97 0.59

C#CCC(=C)CO/C=C/C(=O)O, C9H10O3

Rotational constants (GHz): 3.344, 0.291, 0.279

22
C#CCC(=C)CO/C=C/C(=O)O
C -1.32 -1.87 3.00
H -2.40 0.41 2.79
H -2.49 -2.57 4.80
C 1.30 0.88 -2.17
H -0.71 -2.10 1.01
C 1.98 0.96 -3.47
H 0.98 0.53 0.50
H -2.04 1.74 1.54
H 1.49 1.65 -1.45
O 1.87 0.19 -4.39
O 2.77 2.06 -3.53
C -0.90 -0.02 1.37
C -0.56 -1.41 1.84
C -1.94 -2.24 3.96
H 0.51 -1.45 2.07
H -0.41 1.47 -0.09
H 3.17 2.04 -4.41
C -1.83 0.75 1.93
O -0.22 -0.44 -0.86
C 0.49 -0.17 -1.96
C -0.08 0.48 0.23
H 0.34 -0.91 -2.73

C=CC/C=N/C(=O)CBr, C6H8BrNO

Rotational constants (GHz): 1.466, 0.618, 0.461

17
C=CC/C=N/C(=O)CBr
C -0.51 -2.06 -0.47
H 0.46 -1.18 -2.16
H 0.82 -3.42 -1.36
Br -0.25 1.25 2.90
C 0.09 -3.24 -0.59
C 0.45 2.31 0.38
O 1.47 2.84 0.01
C 0.39 0.23 -0.58
H 0.26 3.56 2.10
H -1.15 -0.50 -1.82
H -1.25 -1.90 0.31
C -0.23 -0.88 -1.36
H -1.31 2.96 1.44
H 1.39 0.04 -0.16
H -0.15 -4.05 0.08
N -0.22 1.32 -0.36
C -0.26 2.73 1.63